## Computed bond strengths (gas phase, 298.15 K, ±0.02 eV)

### COc1ccc(C(N)C(=O)NCN(C)C)cc1

bond: radicals formed; bond dissociation enthalpy (eV)
C-O: [CH3] + CN(C)CNC(=O)C(N)c1ccc([O])cc1; 2.792
C-C: COc1ccc([CH]N)cc1 + CN(C)CN[C]=O; 3.122
C-N: COc1ccc([CH]C(=O)NCN(C)C)cc1 + [NH2]; 3.176
C-N: [CH2]NC(=O)C(N)c1ccc(OC)cc1 + C[N]C; 3.311
C-H: COc1ccc([C](N)C(=O)NCN(C)C)cc1 + [H]; 3.416
C-N: C[N]CNC(=O)C(N)c1ccc(OC)cc1 + [CH3]; 3.506
C-C: COc1cc[c]cc1 + CN(C)CNC(=O)[CH]N; 3.828
C-H: [CH2]N(C)CNC(=O)C(N)c1ccc(OC)cc1 + [H]; 3.988
C-H: COc1ccc(C(N)C(=O)N[CH]N(C)C)cc1 + [H]; 4.046
C-N: COc1ccc(C(N)C([NH])=O)cc1 + [CH2]N(C)C; 4.048
C-H: [CH2]Oc1ccc(C(N)C(=O)NCN(C)C)cc1 + [H]; 4.229
C-N: COc1ccc(C(N)[C]=O)cc1 + CN(C)C[NH]; 4.364
N-H: COc1ccc(C([NH])C(=O)NCN(C)C)cc1 + [H]; 4.389
C-O: C[O] + CN(C)CNC(=O)C(N)c1cc[c]cc1; 4.420
N-H: COc1ccc(C(N)C(=O)[N]CN(C)C)cc1 + [H]; 4.826
C-H: COc1c[c]c(C(N)C(=O)NCN(C)C)cc1 + [H]; 4.922
C-H: COc1[c]cc(C(N)C(=O)NCN(C)C)cc1 + [H]; 4.975

### OC(c1ccccc1)C1CCCc2ccccc21

C-C: O[CH]c1ccccc1 + [CH]1CCCc2ccccc21; 2.644
C-H: O[C](c1ccccc1)C1CCCc2ccccc21 + [H]; 3.575
C-O: [OH] + [CH](c1ccccc1)C1CCCc2ccccc21; 3.639
C-H: OC(c1ccccc1)C1CC[CH]c2ccccc21 + [H]; 3.663
C-H: OC([C]1CCCc2ccccc21)c1ccccc1 + [H]; 3.727
C-H: OC(c1ccccc1)C1C[CH]Cc2ccccc21 + [H]; 4.201
C-H: OC(c1ccccc1)C1[CH]CCc2ccccc21 + [H]; 4.273
C-C: O[CH]C1CCCc2ccccc21 + [c]1ccccc1; 4.290
O-H: [O]C(c1ccccc1)C1CCCc2ccccc21 + [H]; 4.590
C-H: OC(c1ccccc1)C1CCCc2ccc[c]c21 + [H]; 4.810
C-H: OC(c1ccccc1)C1CCCc2[c]cccc21 + [H]; 4.863
C-H: OC(c1[c]cccc1)C1CCCc2ccccc21 + [H]; 4.863
C-H: OC(c1c[c]ccc1)C1CCCc2ccccc21 + [H]; 4.875
C-H: OC(c1ccccc1)C1CCCc2c[c]ccc21 + [H]; 4.879
C-H: OC(c1ccccc1)C1CCCc2cc[c]cc21 + [H]; 4.889
C-H: OC(c1cc[c]cc1)C1CCCc2ccccc21 + [H]; 4.892

### CC(=O)CCNC(=O)C(N)c1ccc(F)cc1

C-C: CC(=O)CCN[C]=O + N[CH]c1ccc(F)cc1; 3.074
C-N: CC(=O)CCNC(=O)[CH]c1ccc(F)cc1 + [NH2]; 3.129
C-H: CC(=O)CCNC(=O)[C](N)c1ccc(F)cc1 + [H]; 3.314
C-C: [CH2]C(C)=O + [CH2]NC(=O)C(N)c1ccc(F)cc1; 3.451
C-C: [CH3] + NC(C(=O)NCC[C]=O)c1ccc(F)cc1; 3.695
C-C: C[C]=O + [CH2]CNC(=O)C(N)c1ccc(F)cc1; 3.738
C-C: CC(=O)CCNC(=O)[CH]N + Fc1cc[c]cc1; 3.739
C-H: CC(=O)C[CH]NC(=O)C(N)c1ccc(F)cc1 + [H]; 4.057
C-H: CC(=O)[CH]CNC(=O)C(N)c1ccc(F)cc1 + [H]; 4.106
C-H: [CH2]C(=O)CCNC(=O)C(N)c1ccc(F)cc1 + [H]; 4.177
N-H: CC(=O)CCNC(=O)C([NH])c1ccc(F)cc1 + [H]; 4.362
C-N: [CH2]CC(C)=O + [NH]C(=O)C(N)c1ccc(F)cc1; 4.382
C-N: CC(=O)CC[NH] + NC([C]=O)c1ccc(F)cc1; 4.393
N-H: CC(=O)CC[N]C(=O)C(N)c1ccc(F)cc1 + [H]; 4.783
C-H: CC(=O)CCNC(=O)C(N)c1[c]cc(F)cc1 + [H]; 4.863
C-H: CC(=O)CCNC(=O)C(N)c1c[c]c(F)cc1 + [H]; 4.995
C-F: CC(=O)CCNC(=O)C(N)c1cc[c]cc1 + [F]; 5.415

### C=CC1CCC(C(F)F)C1=O

C-H: C=C[C]1CCC(C(F)F)C1=O + [H]; 3.362
C-C: C=CC1CC[CH]C1=O + F[CH]F; 3.751
C-C: [CH]=C + O=C1[CH]CCC1C(F)F; 3.975
C-H: C=CC1CC[C](C(F)F)C1=O + [H]; 3.994
C-H: C=CC1[CH]CC(C(F)F)C1=O + [H]; 4.312
C-H: C=CC1C[CH]C(C(F)F)C1=O + [H]; 4.320
C-H: C=CC1CCC([C](F)F)C1=O + [H]; 4.463
C-H: C=[C]C1CCC(C(F)F)C1=O + [H]; 4.692
C-H: [CH]=CC1CCC(C(F)F)C1=O + [H]; 4.812
C-F: C=CC1CCC([CH]F)C1=O + [F]; 5.244

### CN(C)c1ccc(C(C)(C)C)cn1

C-N: [CH3] + C[N]c1ccc(C(C)(C)C)cn1; 3.164
C-C: C[C](C)c1ccc(N(C)C)nc1 + [CH3]; 3.290
C-H: [CH2]N(C)c1ccc(C(C)(C)C)cn1 + [H]; 3.917
C-N: C[N]C + CC(C)(C)c1cc[c]nc1; 4.144
C-C: CN(C)c1cc[c]cn1 + C[C](C)C; 4.337
C-H: [CH2]C(C)(C)c1ccc(N(C)C)nc1 + [H]; 4.425
C-H: CN(C)c1ccc(C(C)(C)C)[c]n1 + [H]; 4.558
C-H: CN(C)c1c[c]c(C(C)(C)C)cn1 + [H]; 4.792
C-H: CN(C)c1[c]cc(C(C)(C)C)cn1 + [H]; 4.799

### CC#CC[SiH2][Si](C)(C)C

C-Si: [CH2]C#CC + C[Si](C)(C)[SiH2]; 3.179
Si-Si: CC#CC[SiH2] + C[Si](C)C; 3.501
C-H: CC#C[CH][SiH2][Si](C)(C)C + [H]; 3.791
C-Si: CC#CC[SiH2][Si](C)C + [CH3]; 3.842
Si-H: CC#CC[SiH][Si](C)(C)C + [H]; 3.875
C-H: [CH2]C#CC[SiH2][Si](C)(C)C + [H]; 3.906
C-H: [CH2][Si](C)(C)[SiH2]CC#CC + [H]; 4.347
C-C: [CH3] + [C]#CC[SiH2][Si](C)(C)C; 5.342
C-C: [C]#CC + [CH2][SiH2][Si](C)(C)C; 5.342

### CS(=O)(=O)c1cc2cccc(S)c2[nH]1

C-S: [CH3] + O=[S](=O)c1cc2cccc(S)c2[nH]1; 3.146
S-H: CS(=O)(=O)c1cc2cccc([S])c2[nH]1 + [H]; 3.353
C-S: C[S](=O)=O + Sc1cccc2c[c][nH]c12; 3.837
C-S: CS(=O)(=O)c1cc2ccc[c]c2[nH]1 + [SH]; 3.909
N-H: CS(=O)(=O)C1=Cc2cccc(S)c2[N]1 + [H]; 3.967
C-H: [CH2]S(=O)(=O)c1cc2cccc(S)c2[nH]1 + [H]; 4.496
C-H: CS(=O)(=O)c1cc2c[c]cc(S)c2[nH]1 + [H]; 4.915
C-H: CS(=O)(=O)c1cc2[c]ccc(S)c2[nH]1 + [H]; 4.933
C-H: CS(=O)(=O)c1cc2cc[c]c(S)c2[nH]1 + [H]; 4.944
C-H: CS(=O)(=O)c1[c]c2cccc(S)c2[nH]1 + [H]; 5.247

### CC(C)(C)C1CC(C=O)CO1

C-C: CC(C)(C)C1C[CH]CO1 + [CH]=O; 3.547
C-C: C[C](C)C + O=CC1C[CH]OC1; 3.644
C-H: CC(C)(C)C1C[C](C=O)CO1 + [H]; 3.825
C-C: [CH3] + C[C](C)C1CC(C=O)CO1; 3.831
C-H: CC(C)(C)C1CC([C]=O)CO1 + [H]; 3.886
C-H: CC(C)(C)C1CC(C=O)[CH]O1 + [H]; 4.050
C-H: CC(C)(C)[C]1CC(C=O)CO1 + [H]; 4.062
C-H: CC(C)(C)C1[CH]C(C=O)CO1 + [H]; 4.249
C-H: [CH2]C(C)(C)C1CC(C=O)CO1 + [H]; 4.439